# Isomers, computed (isolated molecules, 298.15 K, machine-learned potential, ±1 kJ/mol)

## C11H13NO2

| isomer | ΔH relative to the lowest isomer listed (kJ/mol) |
| --- | --- |
| C=C[C@H](O/C=C/OC)c1ccncc1 | 5.8 |
| C=C[C@H](O/C=C\OC)c1ccncc1 | 0.0 |

## C6H7BN2O4

| isomer | ΔH relative to the lowest isomer listed (kJ/mol) |
| --- | --- |
| N#CC[C@H]1C(=O)NC(=O)[C@H]1B(O)O | 3.4 |
| N#CC[C@H]1C(=O)NC(=O)[C@@H]1B(O)O | 0.0 |

## C9H14N4

| isomer | ΔH relative to the lowest isomer listed (kJ/mol) |
| --- | --- |
| C(=N/c1cn[nH]c1)/C1CCNCC1 | 20.5 |
| C(=N\c1cn[nH]c1)/C1CCNCC1 | 0.0 |

## C11H20FN3O3S

| isomer | ΔH relative to the lowest isomer listed (kJ/mol) |
| --- | --- |
| O=C(CNS(=O)(=O)[C@H]1CCCCN1)NC[C@H]1C[C@H]1F | 16.7 |
| O=C(CNS(=O)(=O)[C@H]1CCCCN1)NC[C@@H]1C[C@H]1F | 11.1 |
| O=C(CNS(=O)(=O)[C@H]1CCCCN1)NC[C@H]1C[C@@H]1F | 4.1 |
| O=C(CNS(=O)(=O)[C@H]1CCCCN1)NC[C@@H]1C[C@@H]1F | 0.0 |